# Enthalpies of homolysis of CCc1cc(OC(C)=O)[nH]n1 (calculated, isolated molecules, 298.15 K, machine-learned potential, ±2 kJ/mol)

| bond | radicals formed | enthalpy of homolysis (kJ/mol) |
| --- | --- | --- |
| C-C | methyl radical ([CH3]) + [CH2]c1cc(OC(C)=O)[nH]n1 | 334 |
| C-C | ethyl radical ([CH2]C) + CC(=O)Oc1c[c]n[nH]1 | 452 |
| C-O | CCc1c[c][nH]n1 + CC([O])=O | 440 |
| C-O | CCc1cc([O])[nH]n1 + acetyl radical (C[C]=O) | 273 |
| C-C | CCc1cc(O[C]=O)[nH]n1 + methyl radical ([CH3]) | 402 |
| C-H | [CH2]Cc1cc(OC(C)=O)[nH]n1 + hydrogen atom ([H]) | 425 |
| C-H | C[CH]c1cc(OC(C)=O)[nH]n1 + hydrogen atom ([H]) | 373 |
| C-H | CCc1[c]c(OC(C)=O)[nH]n1 + hydrogen atom ([H]) | 507 |
| C-H | [CH2]C(=O)Oc1cc(CC)n[nH]1 + hydrogen atom ([H]) | 410 |
| N-H | CCC1=N[N]C(OC(C)=O)=C1 + hydrogen atom ([H]) | 417 |